Computed bonds broken and formed (isolated molecules, 298.15 K, bond dissociation enthalpies in kJ/mol, ±3 kJ/mol)

COc1ccc(N2C=CNC=C2)cc1 + N → Nc1ccc(N2C=CNC=C2)cc1 + CO: ΔH 2.0 kJ/mol
  broken: C-O in COc1ccc(N2C=CNC=C2)cc1 421.4, N-H in N 448.6
  formed: C-N in Nc1ccc(N2C=CNC=C2)cc1 429.9, O-H in CO 438.1